Conformers of O=C(O)c1ncc([N+](=O)[O-])cn1, calculated (isolated molecules, atoms numbered as in the SMILES, hydrogens last, machine-learned potential, ±0.4 kJ/mol)

conformer  shape                                                                                 ΔE (kJ/mol)
1          O1-C2-O3-H13 -180°; O1-C2-C4-N5 180°; C6-C7-N8-O9 1°; hydrogen bond O3-H···N5 2.00 Å  0.00
2          O1-C2-O3-H13 0°; O1-C2-C4-N5 1°; C6-C7-N8-O9 0°                                       6.40